Reaction thermochemistry, calculated (gas phase, 298.15 K, machine-learned potential, ±3 kJ/mol)

| reaction | type | heat of reaction (kJ/mol) |
| --- | --- | --- |
| CSc1cc(S(C)(=O)=O)on1 + nitric acid, O[N+](=O)[O-] -> CSc1noc(S(C)(=O)=O)c1[N+](=O)[O-] + water, O | nitration of the aromatic ring with nitric acid | -78.3 |
| CSc1cc(S(C)(=O)=O)on1 + chlorine, ClCl -> CSc1cc(S(=O)(=O)CCl)on1 + hydrogen chloride, Cl | chlorination of a saturated carbon | -93.0 |
| CSCOC(=O)NCCN + hydrogen peroxide, OO -> CS(=O)COC(=O)NCCN + water, O | oxidation of the sulfur atom with hydrogen peroxide | -210.3 |
| CSCOC(=O)NCCN + chlorine, ClCl -> NCCNC(=O)OCSCCl + hydrogen chloride, Cl | chlorination of a saturated carbon | -117.0 |
| CC(=O)NC1COC(CN)C1 + water, O -> acetic acid, CC(=O)O + NCC1CC(N)CO1 | hydrolysis of the C(=O)-N bond | 38.8 |
| CC(=O)NC1COC(CN)C1 + chlorine, ClCl -> CC(=O)NC1COC(C(N)Cl)C1 + hydrogen chloride, Cl | chlorination of a saturated carbon | -130.8 |
| CC#CNCC(=O)O + chlorine, ClCl -> CC#CNC(Cl)C(=O)O + hydrogen chloride, Cl | chlorination of a saturated carbon | -122.7 |
| CC#CNCC(=O)O + methane, C -> C#CNCC(=O)O + ethane, CC | exchange of groups with methane | 24.0 |
| CN=CCS(C)=O + methane, C -> CC=NC + dimethyl sulfoxide, CS(C)=O | exchange of groups with methane | 9.6 |
| CN=CCS(C)=O + methane, C -> C=NC + CCS(C)=O | exchange of groups with methane | 30.3 |
| CC#CCC(=O)OCc1ccc(C#N)cc1 + water, O -> CC#CCC(=O)O + N#Cc1ccc(CO)cc1 | hydrolysis of the C(=O)-O bond | 18.4 |
| CC#CCC(=O)OCc1ccc(C#N)cc1 + nitric acid, O[N+](=O)[O-] -> CC#CCC(=O)OCc1ccc(C#N)cc1[N+](=O)[O-] + water, O | nitration of the aromatic ring with nitric acid | -110.8 |